Conformers, calculated (isolated molecules, atoms numbered as in the SMILES, hydrogens last, ±0.4 kJ/mol)

O=C(Nc1cccc2nonc12)[C@H]1C[C@H]2CS[C@H]3C[C@@]231:

conformer,shape,energy above the lowest (kJ/mol)
1,O1-C2-N3-C4 -2°; C2-N3-C4-C5 2°; O1-C2-C13-C14 -8°,0.0
2,O1-C2-N3-C4 -2°; C2-N3-C4-C5 6°; O1-C2-C13-C14 2°,0.3
3,O1-C2-N3-C4 0°; C2-N3-C4-C5 -1°; O1-C2-C13-C14 -22°,0.4
4,O1-C2-N3-C4 -1°; C2-N3-C4-C5 1°; O1-C2-C13-C14 -153°,1.0
5,O1-C2-N3-C4 -179°; C2-N3-C4-C5 -4°; O1-C2-C13-C14 6°,16.8

O=C(Nc1ccccc1)C(=O)C1(Sc2cnns2)CC1:

conformer,shape,energy above the lowest (kJ/mol)
1,O1-C2-N3-C4 0°; C2-N3-C4-C5 0°; O1-C2-C10-O11 -165°; C2-C10-C12-S13 59°; C10-C12-S13-C14 82°,0.0
2,O1-C2-N3-C4 -1°; C2-N3-C4-C5 -1°; O1-C2-C10-O11 -162°; C2-C10-C12-S13 55°; C10-C12-S13-C14 82°,0.9
3,O1-C2-N3-C4 -1°; C2-N3-C4-C5 6°; O1-C2-C10-O11 165°; C2-C10-C12-S13 -56°; C10-C12-S13-C14 -86°,1.1
4,O1-C2-N3-C4 1°; C2-N3-C4-C5 0°; O1-C2-C10-O11 162°; C2-C10-C12-S13 -59°; C10-C12-S13-C14 -70°,8.4

O=C(Nc1ccccc1)C1(CN[C@H]2CCCN2)CCSCC1:

conformer,shape,energy above the lowest (kJ/mol)
1,O1-C2-N3-C4 10°; C2-N3-C4-C5 -19°; O1-C2-C10-C11 -120°; C2-C10-C11-N12 56°; C10-C11-N12-C13 -75°; C2 on C10 axial; C11 on C10 equatorial,0.0
2,O1-C2-N3-C4 1°; C2-N3-C4-C5 172°; O1-C2-C10-C11 -45°; C2-C10-C11-N12 -58°; C10-C11-N12-C13 -151°; C2 on C10 equatorial; C11 on C10 axial,5.9
3,O1-C2-N3-C4 0°; C2-N3-C4-C5 178°; O1-C2-C10-C11 147°; C2-C10-C11-N12 71°; C10-C11-N12-C13 -176°; hydrogen bond N3-H···N12 1.92 Å,11.2
4,O1-C2-N3-C4 -1°; C2-N3-C4-C5 1°; O1-C2-C10-C11 -140°; C2-C10-C11-N12 -65°; C10-C11-N12-C13 -95°; hydrogen bond N3-H···N12 1.91 Å,20.4
5,O1-C2-N3-C4 0°; C2-N3-C4-C5 2°; O1-C2-C10-C11 134°; C2-C10-C11-N12 67°; C10-C11-N12-C13 106°; hydrogen bond N3-H···N12 1.94 Å,21.8

O=C(Nc1ccccc1)[C@]1(Cl)NCCC[C@H]2CCS[C@H]21:

conformer,shape,energy above the lowest (kJ/mol)
1,O1-C2-N3-C4 2°; C2-N3-C4-C5 176°; O1-C2-C10-Cl11 -102°,0.0
2,O1-C2-N3-C4 3°; C2-N3-C4-C5 175°; O1-C2-C10-Cl11 172°,3.2
3,O1-C2-N3-C4 5°; C2-N3-C4-C5 174°; O1-C2-C10-Cl11 144°; hydrogen bond N12-H···O1 2.13 Å,6.2
4,O1-C2-N3-C4 -1°; C2-N3-C4-C5 8°; O1-C2-C10-Cl11 -110°,11.7

O=C(Nc1ccccc1)[C@]1(Cl)NCCC[C@@H]2CCS[C@@H]21:

conformer,shape,energy above the lowest (kJ/mol)
1,O1-C2-N3-C4 3°; C2-N3-C4-C5 179°; O1-C2-C10-Cl11 -80°; hydrogen bond N3-H···N12 2.04 Å,0.0
2,O1-C2-N3-C4 0°; C2-N3-C4-C5 21°; O1-C2-C10-Cl11 127°,3.7
3,O1-C2-N3-C4 2°; C2-N3-C4-C5 177°; O1-C2-C10-Cl11 -89°; hydrogen bond N3-H···N12 2.07 Å,5.9
4,O1-C2-N3-C4 2°; C2-N3-C4-C5 -5°; O1-C2-C10-Cl11 -83°; hydrogen bond N3-H···N12 2.05 Å,13.7

O=C(Nc1ccccc1)[C@]12CC[C@]13COCO[C@H]3C2:

conformer,shape,energy above the lowest (kJ/mol)
1,O1-C2-N3-C4 0°; C2-N3-C4-C5 -2°; O1-C2-C10-C11 165°; C12 on C13 axial; C10 on C13 equatorial; C19 on C18 equatorial,0.0
2,O1-C2-N3-C4 -2°; C2-N3-C4-C5 179°; O1-C2-C10-C11 81°; C12 on C13 axial; C10 on C13 equatorial; C19 on C18 equatorial,4.8
3,O1-C2-N3-C4 -1°; C2-N3-C4-C5 -1°; O1-C2-C10-C11 73°; C12 on C13 axial; C10 on C13 equatorial; C19 on C18 equatorial,4.9
4,O1-C2-N3-C4 -1°; C2-N3-C4-C5 1°; O1-C2-C10-C11 -127°; C12 on C13 axial; C10 on C13 equatorial; C19 on C18 equatorial,5.2
5,O1-C2-N3-C4 2°; C2-N3-C4-C5 177°; O1-C2-C10-C11 162°,14.8